Bonds broken and formed (calculated, isolated molecules, 298.15 K, bond dissociation enthalpies in kJ/mol, from a machine-learned potential, ±2 kJ/mol)

C=Cc1cc(SC)no1 + [H][H] → C=Cc1cc(S)no1 + C
Broken: S-C in C=Cc1cc(SC)no1 303.0, H-H in [H][H] 435.4
Formed: S-H in C=Cc1cc(S)no1 352.6, C-H in C 438.0
ΔH = 738.4 - 790.6 = -52.2 kJ/mol

N#Cc1cccnc1Cl + OO → N#Cc1cc(O)cnc1Cl + O
Broken: C-H in N#Cc1cccnc1Cl 480.7, O-O in OO 209.5
Formed: C-O in N#Cc1cc(O)cnc1Cl 468.4, H-O in O 496.4
ΔH = 690.2 - 964.8 = -274.6 kJ/mol